Computed forces (±0.9 kJ/mol/Å), one bond to hydrogen stretched or pressed. Atoms in the order of the SMILES, hydrogens last

molecule	bond	relaxed length (Å)	length (Å)	force on H, away from its neighbour (kJ/mol/Å)	energy above the relaxed shape (kJ/mol)
COCc1cc(-c2ccc(C#N)cc2)on1	C1–H17	1.085	0.999	365.4	14.6
COC/C=C(/O)CC1CCC1	C11–H26	1.087	1.001	357.5	14.2
C/C=C(/O)CN	C1–H7	1.092	0.960	607.3	34.8
NC/C=C/[C@H]1C[C@H]1CC(=O)O	C2–H15	1.092	1.311	-361.6	48.8
C=CCS/C=C\B(O)O	C1–H11	1.080	0.950	653.0	37.4
COC(=O)CN(C)C(=O)CC(N)=O	N12–H24	1.007	1.108	-309.4	17.3
N/C=C/C(=O)CC(N)=O	C6–H14	1.094	1.420	-422.6	93.8